**Enthalpies of isomers, computed (isolated molecules, 298.15 K, machine-learned potential, ±1.3 kJ/mol)**

C11H18N6O2S

isomer: ΔH relative to the lowest isomer listed (kJ/mol)
- N[C@@](N[C@@]12CCCC[C@@H]1CCS2)(C(=O)O)c1nnn[nH]1: 0.0
- N[C@@](N[C@]12CCCC[C@@H]1CCS2)(C(=O)O)c1nnn[nH]1: 10.1
- N[C@@](N[C@]12CCCC[C@H]1CCS2)(C(=O)O)c1nnn[nH]1: 14.2
- N[C@@](N[C@@]12CCCC[C@H]1CCS2)(C(=O)O)c1nnn[nH]1: 17.8

C16H20BN3O4

- OB(O)c1ccc2nncnc2c1CO[C@@H]1CC[C@H]2OCCC[C@@H]21: 0.0
- OB(O)c1ccc2nncnc2c1CO[C@@H]1CC[C@@H]2OCCC[C@@H]21: 17.9
- OB(O)c1ccc2nncnc2c1CO[C@@H]1CC[C@H]2OCCC[C@H]21: 20.2
- OB(O)c1ccc2nncnc2c1CO[C@@H]1CC[C@@H]2OCCC[C@H]21: 26.5

C8H12O3

- C[C@@H]1CCC(=O)[C@H](C(=O)O)C1: 0.0
- C[C@@H]1CCC(=O)[C@@H](C(=O)O)C1: 4.0